# Conformers of [O-]/[O+]=C/O (computed, gas phase, atoms numbered as in the SMILES, hydrogens last, machine-learned potential, ±0.1 kcal/mol)

conformer: shape | energy above the lowest (kcal/mol)
- 1: O2-C3-O4-H6 0° | 0.00
- 2: O2-C3-O4-H6 179° | 3.03